Electron affinities of radicals (computed, gas phase, 298.15 K, machine-learned potential, ±0.5 kcal/mol)

radical	anion	electron affinity (kcal/mol)
COC[N]C(=O)CSC	COC[N-]C(=O)CSC	70.2
COCNC(=O)[CH]SC	COCNC(=O)[CH-]SC	44.9
CP(C)c1ccc(S([NH])(=O)=O)cc1CN	CP(C)c1ccc(S([NH-])(=O)=O)cc1CN	80.5
CP(C)c1ccc(S(N)(=O)=O)cc1C[NH]	CP(C)c1ccc(S(N)(=O)=O)cc1C[NH-]	35.8
C=C=Cc1ccc([NH])cc1	C=C=Cc1ccc([NH-])cc1	41.1
[C]#CC(CC)CF	[C-]#CC(CC)CF	73.8
COCN(C)C(=O)[CH]OC(C)=O	COCN(C)C(=O)[CH-]OC(C)=O	44.5
[CH2]C(=O)OCC(=O)N(C)COC	[CH2-]C(=O)OCC(=O)N(C)COC	50.6